A relaxed molecule, calculated positions (nm). Atoms in the order of the SMILES, hydrogens last

18
C7H9NO
N -0.1666 -0.3653 -0.1844
C -0.1745 -0.2803 -0.1065
C -0.1833 -0.1731 -0.0069
C -0.0680 -0.1776 0.0896
C 0.0253 -0.0826 0.1039
C 0.0354 0.0411 0.0282
C 0.1304 0.1325 0.0519
C 0.1452 0.2605 -0.0243
O 0.0589 0.2718 -0.1356
H -0.2775 -0.1853 0.0466
H -0.1884 -0.0780 -0.0594
H -0.0624 -0.2662 0.1516
H 0.1020 -0.0986 0.1788
H -0.0363 0.0612 -0.0503
H 0.2026 0.1156 0.1310
H 0.1214 0.3448 0.0407
H 0.2499 0.2727 -0.0543
H 0.0856 0.2065 -0.2005

Bonds of each atom but hydrogen, with their lengths:
N1: C2 0.1156
C2: N1 0.1156, C3 0.1466
C3: C2 0.1466, C4 0.1504, H10 0.1090, H11 0.1087
C4: C3 0.1504, C5 0.1339, H12 0.1083
C5: C4 0.1339, C6 0.1454, H13 0.1084
C6: C5 0.1454, C7 0.1339, H14 0.1082
C7: C6 0.1339, C8 0.1497, H15 0.1084
C8: C7 0.1497, O9 0.1413, H16 0.1091, H17 0.1096
O9: C8 0.1413, H18 0.0959

Double bonds: C4=C5, C6=C7
Triple bond: N1#C2

C4=C5 Z: C3 and C6 on the same side
C6=C7 E: C5 and C8 on opposite sides

SMILES: N#CC/C=C\C=C\CO